Tautomeric equilibria, computed (gas phase, 298.15 K, from a machine-learned potential, ±0.6 kcal/mol):

| tautomer A | tautomer B | ΔH (A to B) (kcal/mol) | ΔG (A to B) (kcal/mol) | B at equilibrium (%) |
| --- | --- | --- | --- | --- |
| CC(=O)Nc1nc2ccc(F)cc2[nH]1 | CC(=O)N=c1[nH]c2ccc(F)cc2[nH]1 | 4.1 | 4.3 | <1 |
| CC(=O)Nc1nc2ccc(F)cc2[nH]1 | C=C(O)Nc1nc2ccc(F)cc2[nH]1 | 25.7 | 25.9 | <1 |
| CC(=O)Nc1nc2ccc(F)cc2[nH]1 | CC(O)=Nc1nc2cc(F)ccc2[nH]1 | 4.2 | 5.0 | <1 |
| CC(=O)Nc1nc2ccc(F)cc2[nH]1 | C=C(O)Nc1nc2cc(F)ccc2[nH]1 | 25.5 | 25.6 | <1 |
| CC(=O)Nc1nc2ccc(N(C)C)cc2[nH]1 | C=C(O)Nc1nc2ccc(N(C)C)cc2[nH]1 | 25.5 | 25.5 | <1 |
| CC(=O)Nc1nc2ccc(N(C)C)cc2[nH]1 | C=C(O)N=c1[nH]c2ccc(N(C)C)cc2[nH]1 | 28.9 | 29.2 | <1 |
| CC(=O)Nc1nc2ccc(N(C)C)cc2[nH]1 | CC(=O)N=c1[nH]c2ccc(N(C)C)cc2[nH]1 | 3.2 | 3.2 | <1 |
| CC(=O)Nc1nc2ccc(N(C)C)cc2[nH]1 | CC(O)=Nc1nc2ccc(N(C)C)cc2[nH]1 | 3.9 | 4.7 | <1 |
| CC(=O)Nc1nc2ccc(N)cc2[nH]1 | C=C(O)Nc1nc2ccc(N)cc2[nH]1 | 25.4 | 25.5 | <1 |
| CC(=O)Nc1nc2ccc(N)cc2[nH]1 | CC(=O)N=c1[nH]c2ccc(N)cc2[nH]1 | 3.2 | 3.4 | <1 |
| CC(=O)Nc1nc2ccc(N)cc2[nH]1 | CC(O)=Nc1nc2ccc(N)cc2[nH]1 | 3.8 | 4.7 | <1 |
| CC(=O)Nc1nc2ccc(N)cc2[nH]1 | CC(O)=Nc1nc2cc(N)ccc2[nH]1 | 4.1 | 4.8 | <1 |